## Calculated geometry (isolated molecules, Å, at the energy minimum)

### COC(CC(C)=O)OC, C6H12O3

21
C6H12O3
H 2.2506 -1.6816 -0.3549
H 1.4065 0.4754 -0.6417
H -1.1282 -1.7796 2.0011
O 0.1979 -1.9886 -0.1990
O -1.3227 1.5078 -2.0712
C 0.0961 2.7547 -0.6158
H 1.5620 -1.4305 1.2674
H -1.3292 -0.8710 -0.7780
H 1.1054 3.0261 -0.9284
C 1.5010 -2.0292 0.3582
C -0.3574 -0.7075 -0.3053
H -0.5863 3.5766 -0.8071
H 1.6995 -3.0692 0.5972
H 0.1350 2.5276 0.4498
O -0.5282 -0.0944 0.9451
H 0.6570 -0.1997 -2.1115
H -1.5713 -0.1927 2.6725
C -0.3464 1.5245 -1.3541
C 0.4648 0.2592 -1.1430
H -2.4371 -0.8350 1.2579
C -1.4692 -0.7729 1.7607

Rotational constants (GHz): 2.407, 1.049, 0.916

### COC(CC(C)C)(OC)C1CCC1, C11H22O2

35
C11H22O2
H 1.5265 2.4188 -0.9631
H 0.4826 -4.1232 -0.8597
H -2.3603 1.4569 -1.5730
H 1.6999 -0.7573 -1.8651
H -0.9589 -3.4292 -1.5998
H 0.7207 1.4437 3.8881
C -2.6309 1.2599 -0.5353
H -0.7077 -0.0185 2.4620
H -3.2677 2.0609 -0.1700
H -3.1800 0.3183 -0.4797
H 2.1735 0.8027 3.0990
C 1.1253 1.0606 2.9544
H -0.8602 -3.5869 0.1547
H -1.4014 -1.2637 0.3734
H 1.9183 -2.5059 -2.0326
C 0.3353 -1.9671 -0.6692
H 0.9895 -1.9431 0.2063
C -0.2856 -3.3589 -0.7433
C 0.6759 0.5921 0.9004
C -0.3844 0.5057 -0.1900
H 0.5577 2.7095 -2.4187
H 0.5506 -1.6963 -2.8021
O -1.4868 1.2488 0.2992
C -0.7849 -0.9431 -0.4700
H 0.7014 -1.1040 2.4112
C 0.3598 -0.0822 2.2560
C 0.5232 2.3659 -1.3886
H 0.0137 2.4975 1.7347
H 1.7511 2.5382 1.3566
H -1.4206 -0.9505 -1.3590
O 0.0460 1.0327 -1.4278
H 1.6149 0.2111 0.4954
C 0.9260 1.9082 1.6810
H -0.1436 3.0092 -0.8139
C 1.1812 -1.7111 -1.9111

Rotational constants (GHz): 0.901, 0.634, 0.527

### COC(CC(C)C)(OC)c1cccs1, C11H18O2S

32
C11H18O2S
H -2.1152 2.0781 1.5409
H -1.2187 -0.6917 -1.3063
C -0.2062 -1.4416 2.3628
H 0.3589 -2.9817 -2.2244
S 1.3153 2.1222 0.7654
C -0.0887 1.4082 0.0887
H -1.2870 -1.5579 2.4396
H 1.2226 -0.1432 -1.5180
C 0.1440 3.3657 -1.1367
C 0.7240 -1.9840 -2.4773
C 1.9363 -1.7540 -0.3078
O 0.1333 -0.2251 1.7186
H 2.8865 -1.8358 -0.8356
H 0.0166 -1.5346 -3.1743
H 0.2258 -1.3860 3.3579
C 1.2182 3.4601 -0.2963
C -0.6073 2.1808 -0.9139
H -1.8397 0.8398 2.7823
H -0.1014 4.1091 -1.8791
H -1.4971 1.9070 -1.4617
H 2.0948 -1.1625 0.5911
C -0.6056 0.0700 0.5534
O -1.9877 0.1267 0.8327
C -2.3494 1.0566 1.8434
H -0.8247 -1.9429 -0.1517
H 1.9494 4.2488 -0.2419
H 1.6794 -2.0992 -2.9890
H -3.4218 0.9520 1.9768
C 0.8799 -1.1373 -1.2183
H 1.6391 -2.7626 -0.0107
C -0.4868 -0.9831 -0.5510
H 0.2132 -2.3017 1.8405

Rotational constants (GHz): 0.725, 0.552, 0.438

### COC(CC(F)(F)F)OC, C5H9F3O2

19
C5H9F3O2
H -0.3552 -0.4441 1.7153
O -0.7005 0.3831 -0.9194
C 0.4718 0.1543 -0.1925
C -0.1415 1.6630 1.7544
H 2.1183 -0.6437 -2.0466
F 0.5985 2.6416 1.2169
C 0.3270 0.3026 1.3154
F -0.0466 1.7843 3.0862
H -1.4620 -1.5317 -0.6372
H 0.5111 -1.3123 -2.3992
H 1.1702 0.8998 -0.5817
C -1.7792 -0.4890 -0.6150
O 0.9838 -1.1334 -0.3828
H 1.7925 -2.3683 -1.7592
H -2.5275 -0.3209 -1.3827
H 1.3034 0.1382 1.7650
H -2.2162 -0.2600 0.3572
F -1.4151 1.9069 1.4333
C 1.3673 -1.3705 -1.7274

Rotational constants (GHz): 2.335, 0.806, 0.711

### COC(CC(F)F)(OC)[Si](C)(C)C, C8H18F2O2Si

31
C8H18F2O2Si
Si 0.5750 1.1645 0.0726
H -0.3795 -2.3829 2.8417
F 0.8846 -0.2894 -2.8101
C 0.3120 1.9477 1.7473
C 0.4126 -1.6143 -0.9082
H 0.2637 3.2328 -1.2031
H 0.7368 1.3244 2.5326
C -0.3268 -2.3560 1.7569
H -2.2937 1.1420 0.4834
H -2.2323 -0.1547 1.6948
H 2.9090 1.9335 -0.0752
H -3.4473 -0.2003 0.3966
H -0.9147 -1.1044 -2.5637
H -1.3061 -2.5962 1.3420
H 1.4917 -1.6767 -0.7696
H 2.6373 0.6033 -1.2019
F 0.4868 -2.4132 -3.1044
C -0.1928 2.2416 -1.2459
C 0.1276 -1.3323 -2.3573
H 0.4018 -3.0947 1.4205
H -0.7397 2.1119 1.9787
C -0.1999 -0.6183 0.0785
H -0.0199 -2.5948 -0.7090
C -2.4255 0.0709 0.6457
O -1.5912 -0.6922 -0.2065
O 0.0688 -1.0348 1.4117
H 0.8127 2.9179 1.7710
C 2.4104 0.9711 -0.2025
H 2.8356 0.2801 0.5271
H -1.2654 2.3702 -1.0981
H -0.0318 1.8436 -2.2454

Rotational constants (GHz): 0.780, 0.592, 0.467

### COC(CC(F)F)(OC)c1ccc(N)cc1, C11H15F2NO2

31
C11H15F2NO2
C -0.2078 -0.0149 -0.3482
H -2.4490 0.6097 -4.4579
C 0.1651 1.0786 1.8831
H 2.9220 -1.7459 2.1112
C -1.5372 0.3040 -0.6234
H -0.8662 1.4265 1.8696
H 2.4509 -0.1792 2.7891
H -1.2018 -2.3373 0.2150
C 0.6899 -0.0882 -1.4087
H 0.4444 0.9085 2.9220
C 1.0227 2.1783 1.3175
N -1.4700 0.7643 -4.2852
H 0.1392 -2.8881 1.2377
O -0.6969 -1.0630 1.7807
C -0.8189 -2.3686 1.2359
F 0.7147 3.3499 1.9421
C -1.9619 0.5418 -1.9213
H -2.9983 0.7865 -2.1154
H -0.8999 0.3541 -5.0056
H 1.3761 -1.5893 2.9729
H -2.2536 0.3477 0.1868
C 0.2171 -0.2327 1.0929
H 1.7214 -0.3381 -1.2116
C -1.0593 0.4675 -2.9858
O 1.4960 -0.8062 1.0506
H 0.9832 0.0918 -3.5253
H 0.9039 2.3265 0.2458
C 0.2714 0.1511 -2.7120
C 2.0831 -1.0868 2.3127
F 2.3421 1.9474 1.5617
H -1.5223 -2.8958 1.8731

Rotational constants (GHz): 0.714, 0.373, 0.306